Conformers of NC(=O)c1ccc(Cc2ccccc2)s1 (calculated, gas phase, atoms numbered as in the SMILES, hydrogens last, ±0.4 kJ/mol)

conformer	shape	ΔE (kJ/mol)
1	H16-N1-C2-O3 -11°; N1-C2-C4-C5 7°; C6-C7-C8-C9 -1°; C7-C8-C9-C10 -87°	0.0
2	H16-N1-C2-O3 -161°; N1-C2-C4-C5 6°; C6-C7-C8-C9 -15°; C7-C8-C9-C10 -82°	0.2
3	H16-N1-C2-O3 -9°; N1-C2-C4-C5 -168°; C6-C7-C8-C9 125°; C7-C8-C9-C10 -62°	0.2
4	H16-N1-C2-O3 -160°; N1-C2-C4-C5 10°; C6-C7-C8-C9 -113°; C7-C8-C9-C10 -117°	1.2
5	H16-N1-C2-O3 -161°; N1-C2-C4-C5 7°; C6-C7-C8-C9 -66°; C7-C8-C9-C10 -74°	2.6